Calculated positions (bohr), relaxed molecules. Atoms in the order of the SMILES, hydrogens last

Positions:
O1 2.589 -2.077 -4.626
N2 2.015 -3.855 -3.265
O3 2.513 -6.066 -3.696
C4 0.574 -3.263 -0.893
C5 -2.056 -2.211 -1.591
C6 -2.267 0.325 -0.208
C7 0.460 1.261 -0.042
C8 0.956 3.295 1.876
C9 -1.017 4.925 2.911
O10 -0.034 2.857 4.354
C11 1.905 -1.168 0.589
H12 0.502 -5.048 0.108
H13 -2.139 -1.913 -3.625
H14 -3.546 -3.531 -1.084
H15 -2.995 0.051 1.703
H16 -3.512 1.631 -1.194
H17 1.066 1.940 -1.895
H18 2.873 4.021 1.894
H19 -0.528 6.777 3.624
H20 -2.948 4.685 2.282
H21 1.672 -1.562 2.599
H22 3.918 -1.070 0.179

Bonds of each atom but hydrogen, with their lengths:
O1: N2 2.312
N2: O1 2.312, O3 2.307, C4 2.838
O3: N2 2.307
C4: N2 2.838, C5 2.917, C11 2.891, H12 2.048
C5: C4 2.917, C6 2.896, H13 2.057, H14 2.054
C6: C5 2.896, C7 2.888, H15 2.063, H16 2.056
C7: C6 2.888, C8 2.839, C11 2.896, H17 2.064
C8: C7 2.839, C9 2.761, O10 2.704, H18 2.050
C9: C8 2.761, O10 2.707, H19 2.044, H20 2.045
O10: C8 2.704, C9 2.707
C11: C4 2.891, C7 2.896, H21 2.061, H22 2.057

Double bond: O1=N2

SMILES: O=[N+]([O-])[C@@H]1CC[C@@H]([C@H]2CO2)C1

Positions:
C1 -6.626 -0.528 1.325
C2 -3.936 0.213 2.025
C3 -2.119 -0.130 -0.176
C4 0.574 0.574 0.484
O5 1.467 -1.182 2.332
C6 2.336 0.445 -1.785
O7 2.395 -2.005 -2.856
C8 4.988 1.308 -1.003
N9 6.874 0.250 -2.350
O10 5.319 2.852 0.676
H11 -6.713 -2.504 0.749
H12 -7.913 -0.275 2.911
H13 -7.323 0.611 -0.243
H14 -3.895 2.185 2.639
H15 -3.282 -0.916 3.618
H16 -2.723 1.033 -1.773
H17 -2.164 -2.089 -0.824
H18 0.642 2.490 1.244
H19 2.887 -0.403 3.156
H20 1.678 1.730 -3.259
H21 2.398 -3.158 -1.444
H22 6.473 -1.170 -3.541
H23 8.667 0.673 -1.905

Bonds of each atom but hydrogen, with their lengths:
C1: C2 2.877, H11 2.060, H12 2.058, H13 2.060
C2: C1 2.877, C3 2.875, H14 2.066, H15 2.059
C3: C2 2.875, C4 2.861, H16 2.066, H17 2.064
C4: C3 2.861, O5 2.701, C6 2.876, H18 2.062
O5: C4 2.701, H19 1.817
C6: C4 2.876, O7 2.675, C8 2.896, H20 2.063
O7: C6 2.675, H21 1.823
C8: C6 2.896, N9 2.548, O10 2.305
N9: C8 2.548, H22 1.896, H23 1.895
O10: C8 2.305

Double bond: C8=O10

SMILES: CCC[C@@H](O)[C@H](O)C(N)=O